**Geometry of CC(C)(C)[C@H]1CCC[C@H]2CCS[C@@H]2C1, C13H24S, computed (gas phase, Å, at the energy minimum)**

38
CC(C)(C)[C@H]1CCC[C@H]2CCS[C@@H]2C1 C13H24S
S 1.7713 0.6102 -2.9077
H -3.2721 0.3780 0.0286
C 0.7159 0.0185 2.2607
H -2.3392 -1.0951 0.1658
H 1.3048 -1.5846 -3.8066
H -2.1765 1.0356 -2.0027
C -1.2610 0.6602 0.7381
C -2.0156 0.0110 -1.6512
H -0.0828 1.9829 2.7647
C 0.8799 1.4783 2.6845
H 1.1377 -0.3126 -5.0272
H -1.1576 -0.2741 3.3605
H -0.1685 -1.1648 0.7359
C 0.0701 -0.1005 0.8529
C 2.0867 -0.6614 2.2740
H -1.1216 -1.2910 -4.0339
C -0.1587 -0.7027 3.2889
H 0.2963 -0.6385 4.2784
H 1.7685 -0.5653 -0.3937
C -0.6214 -0.4108 -2.1076
C 0.4543 0.5732 -1.6252
H 1.3629 1.5282 3.6614
H 1.4987 2.0377 1.9825
H 2.4831 -0.6755 3.2902
H -0.3817 -1.4066 -1.7159
C 1.0666 0.2589 -0.2617
H -2.7569 -0.6087 -2.1626
H 0.0188 1.5736 -1.6096
C -2.2831 -0.0494 -0.1513
H 2.0124 -1.6945 1.9285
H 1.6650 1.1228 0.0383
H -0.9405 0.4676 -4.0407
H -1.0906 1.6799 0.3815
C 0.9314 -0.5783 -3.9930
C -0.5376 -0.4618 -3.6307
H -1.7062 0.7625 1.7272
H -0.2609 -1.7592 3.0347
H 2.8080 -0.1436 1.6439

Rotational constants (GHz): 1.026, 0.384, 0.314